# Reaction thermochemistry (calculated, isolated molecules, 298.15 K, ±0.6 kcal/mol)

reaction                                             reaction enthalpy (kcal/mol)  ΔG (kcal/mol)
N#CCC=CB(O)O + Cl → N#CCC(Cl)CB(O)O                  -13.8                         -2.7
N#CCC=CB(O)O + C=CC=C → N#CCC1CC=CCC1B(O)O           -37.8                         -22.4
N#CCC=CB(O)O + Br → N#CCCC(Br)B(O)O                  -16.2                         -5.0
N#CCC=CB(O)O + ClCl → N#CC(Cl)C=CB(O)O + Cl          -21.5                         -21.2
N#CCC=CB(O)O + [H][H] → N#CCCCB(O)O                  -27.6                         -19.0
N#CCC=CB(O)O + Cl → N#CCCC(Cl)B(O)O                  -14.0                         -2.9
N#CCC=CB(O)O + O → N#CCCC(O)B(O)O                    -7.7                          3.7
N#CCC=CB(O)O + Br → N#CCC(Br)CB(O)O                  -14.4                         -3.6
CC(N=O)C1CC1 + [H][H] → CCCC(C)N=O                   -36.2                         -28.6
CC(N=O)C1CC1 + [H][H] → CC(C)C(C)N=O                 -37.0                         -29.0
CC(N=O)C1CC1 + C → CC1CC1 + CCN=O                    5.4                           3.7
CC(N=O)C1CC1 + ClCl → CC(Cl)(N=O)C1CC1 + Cl          -29.5                         -28.4
CC(N=O)C1CC1 + C → CC + O=NCC1CC1                    6.1                           5.2
CC(N=O)C1CC1 + ClCl → CC(N=O)C1(Cl)CC1 + Cl          -28.2                         -27.2
C#CCCOS(C)(=O)=O + ClCl → C#CC(Cl)COS(C)(=O)=O + Cl  -25.5                         -24.6
C#CCCOS(C)(=O)=O + N → C#CCCN + CS(=O)(=O)O          0.2                           -1.1
C#CCCOS(C)(=O)=O + C → C#C + CCCOS(C)(=O)=O          5.7                           5.6
C#CCCOS(C)(=O)=O + ClCl → C#CCC(Cl)OS(C)(=O)=O + Cl  -27.7                         -26.9
C#CCCOS(C)(=O)=O + C → C#CCC + COS(C)(=O)=O          4.6                           2.1
C#CCCOS(C)(=O)=O + O → C#CCCO + CS(=O)(=O)O          2.8                           1.5
C#CCCOS(C)(=O)=O + [H][H] → C=CCCOS(C)(=O)=O         -40.7                         -31.3